## Octopus cut from copper, Cu60, computed

Root-mean-square spreads of the atoms along three axes (Å): as cut 4.3 × 3.7 × 2.0, relaxed 3.0 × 2.6 × 1.8

Energy released: 39.8 eV, error not measured

As cut (Å):
Cu -7.22 3.59 -3.57
Cu -7.19 3.59 0.00
Cu -5.41 -1.83 -0.02
Cu -5.42 0.02 1.84
Cu -5.36 1.79 0.02
Cu -5.40 3.60 -1.81
Cu -5.37 3.60 1.81
Cu -3.60 -7.19 -3.54
Cu -3.61 -5.42 -1.77
Cu -3.57 -5.38 1.81
Cu -3.59 -1.79 1.81
Cu -3.55 -0.02 0.03
Cu -3.56 1.81 1.82
Cu -3.61 3.62 -0.00
Cu -3.57 5.38 1.75
Cu -3.57 7.18 -3.56
Cu -3.56 7.16 0.00
Cu -3.61 8.99 -5.38
Cu -1.82 -5.39 0.00
Cu -1.82 -3.59 1.82
Cu -1.77 -1.79 0.02
Cu -1.82 -0.00 -1.83
Cu -1.78 0.02 1.79
Cu -1.80 1.80 0.01
Cu -1.78 3.60 1.80
Cu -1.80 5.39 0.00
Cu -1.77 7.21 -1.79
Cu -1.77 7.18 1.83
Cu 0.00 -1.82 1.83
Cu 0.02 0.01 0.04
Cu 0.01 1.81 -1.81
Cu -0.00 1.82 1.77
Cu -0.01 3.58 0.00
Cu -0.00 5.38 1.79
Cu 1.84 -5.39 -3.59
Cu 1.79 -5.35 -0.01
Cu 1.82 -3.61 1.79
Cu 1.78 -1.79 -0.02
Cu 1.82 0.00 1.77
Cu 1.79 1.77 0.02
Cu 1.81 3.57 1.79
Cu 1.78 5.40 -0.01
Cu 1.81 7.22 -1.79
Cu 1.78 7.19 1.82
Cu 1.81 8.96 -3.58
Cu 3.59 -7.20 -3.59
Cu 3.60 -5.37 -1.78
Cu 3.60 -1.76 1.79
Cu 3.60 0.02 -0.02
Cu 3.59 1.81 1.77
Cu 3.63 3.58 -0.00
Cu 3.59 7.20 -3.58
Cu 5.37 -1.78 -3.62
Cu 5.36 -1.77 0.02
Cu 5.37 1.79 -0.01
Cu 5.37 3.59 -1.81
Cu 5.39 3.59 1.79
Cu 7.17 -1.80 -5.39
Cu 7.17 -1.82 -1.82
Cu 7.19 3.56 -3.60

Relaxed (Å):
Cu (-4.80, -0.37, -1.03); Cu (-4.98, 3.66, -1.46); Cu (-3.23, -1.96, -0.27); Cu (-4.23, -0.27, 1.43); Cu (-5.09, 1.74, 0.11); Cu (-3.83, 1.56, -2.08); Cu (-4.83, 4.09, 0.94); Cu (-0.33, -0.66, -3.66); Cu (-2.69, -0.65, -2.40); Cu (-1.90, -3.92, 0.24); Cu (-2.60, -2.06, 2.16); Cu (-2.56, 0.50, -0.10); Cu (-3.65, 2.17, 2.01); Cu (-3.04, 2.98, -0.20); Cu (-2.49, 4.70, 1.55); Cu (-2.77, 3.72, -2.53); Cu (-3.33, 5.40, -0.64); Cu (-2.18, 5.08, -4.37); Cu (-1.21, -2.59, -1.81); Cu (-0.44, -3.48, 2.10); Cu (-0.97, -1.74, 0.50); Cu (-1.78, 1.46, -3.33); Cu (-2.03, 0.37, 2.41); Cu (-0.88, 2.07, -1.13); Cu (-1.29, 2.59, 1.49); Cu (-0.92, 4.32, -0.45); Cu (-1.53, 5.93, -2.20); Cu (-1.22, 6.53, 0.27); Cu (-0.19, -1.15, 2.77); Cu (-0.15, 0.53, 0.83); Cu (0.60, 1.72, -3.29); Cu (0.49, 1.38, 2.93); Cu (1.24, 3.49, -1.54); Cu (0.03, 4.84, 1.74); Cu (-0.49, -0.33, -1.38); Cu (0.57, -3.52, -0.20); Cu (1.94, -2.93, 1.91); Cu (1.40, -1.22, 0.42); Cu (2.12, -0.68, 2.95); Cu (1.44, 1.11, -1.06); Cu (0.97, 2.75, 0.83); Cu (2.25, 4.80, 0.48); Cu (0.82, 5.84, -1.26); Cu (1.10, 6.87, 0.93); Cu (-0.50, 3.90, -3.10); Cu (1.23, -1.98, -2.06); Cu (2.99, -2.92, -0.51); Cu (3.81, -1.27, 1.20); Cu (3.13, -0.51, -1.03); Cu (2.52, 0.87, 1.18); Cu (3.28, 2.71, -0.20); Cu (3.37, 4.59, -1.72); Cu (2.19, -0.06, -3.25); Cu (5.23, -1.56, -0.88); Cu (4.83, 0.83, -0.02); Cu (5.15, 2.70, -1.68); Cu (2.79, 2.99, 2.28); Cu (3.66, -2.00, -2.78); Cu (3.02, 2.22, -2.66); Cu (4.70, 0.38, -2.55)